**Conformers of C=C(/C=C/C(=O)O)c1ccc(C)cc1, computed (gas phase, atoms numbered as in the SMILES, hydrogens last, machine-learned potential, ±0.4 kJ/mol)**

conformer	shape	energy above the lowest (kJ/mol)
1	C1-C2-C3-C4 -180°; C3-C4-C5-O6 0°; C4-C5-O7-H19 -180°; C1-C2-C8-C9 -91°	0.0
2	C1-C2-C3-C4 -180°; C3-C4-C5-O6 0°; C4-C5-O7-H19 180°; C1-C2-C8-C9 89°	0.0
3	C1-C2-C3-C4 180°; C3-C4-C5-O6 179°; C4-C5-O7-H19 180°; C1-C2-C8-C9 -89°	1.6
4	C1-C2-C3-C4 -180°; C3-C4-C5-O6 -180°; C4-C5-O7-H19 -180°; C1-C2-C8-C9 -91°	1.7
5	C1-C2-C3-C4 -37°; C3-C4-C5-O6 1°; C4-C5-O7-H19 -180°; C1-C2-C8-C9 -31°	4.4